# Calculated reaction thermochemistry (gas phase, 298.15 K, from a machine-learned potential, ±0.8 kcal/mol)

reaction,heat of reaction (kcal/mol),Gibbs energy of reaction (kcal/mol),log10 K
C=CC(SC=CP(C)C)C(N)=O + methane (C) → C=CCSC=CP(C)C + acetamide (CC(N)=O),2.9,-2.0,1.4
C=Cc1cccc2ccc(C(=O)O)cc12 + water (O) → CC(O)c1cccc2ccc(C(=O)O)cc12,-10.1,1.2,-0.9